One bond to hydrogen stretched or pressed: calculated positions (Å) and forces (kJ/mol/Å, ±0.9); atoms in the order of the SMILES, hydrogens last

molecule,bond,relaxed length (Å),length (Å),"force on H, away from its neighbour (kJ/mol/Å)",energy above the relaxed shape (kJ/mol)
COCC(=O)C[SiH3],C1–H10,1.094,1.006,349.9,14.0
COC(=O)/C=C/C=C\C(N)=O,C1–H13,1.087,1.414,-437.5,97.2

COCC(=O)C[SiH3]

Positions:
C1 -2.047 -0.116 1.574
O2 -1.091 -0.428 0.583
C3 -1.044 0.560 -0.413
C4 0.048 0.267 -1.428
O5 0.086 0.923 -2.447
C6 1.064 -0.773 -1.085
Si7 2.377 -0.078 0.074
H8 -1.800 0.828 2.069
H9 -2.032 -0.921 2.302
H10 -2.968 -0.042 1.176
H11 -0.829 1.544 0.022
H12 -1.994 0.636 -0.953
H13 0.592 -1.610 -0.570
H14 1.548 -1.107 -2.001
H15 3.205 0.905 -0.647
H16 1.736 0.586 1.225
H17 3.229 -1.181 0.556

Forces:
C1 297.0 -21.9 138.3
O2 11.1 -4.1 -5.1
C3 -2.4 -0.8 0.7
C4 -0.1 3.4 -4.6
O5 -0.1 -1.9 3.0
C6 -0.1 -3.2 2.7
Si7 -0.8 0.2 0.8
H8 6.4 -0.9 4.7
H9 6.0 1.2 3.4
H10 -319.5 24.7 -140.4
H11 0.0 0.6 0.0
H12 1.1 0.9 -0.7
H13 0.7 1.7 -1.0
H14 0.0 -0.1 -1.2
H15 0.5 0.5 -0.6
H16 0.1 0.0 -0.1
H17 -0.1 -0.2 0.0

COC(=O)/C=C/C=C\C(N)=O

Positions:
C1 -3.040 -0.465 -2.465
O2 -2.021 -0.407 -1.463
C3 -2.271 -1.149 -0.376
O4 -3.269 -1.816 -0.238
C5 -1.205 -1.068 0.640
C6 -0.090 -0.331 0.508
C7 0.902 -0.308 1.566
C8 2.062 0.373 1.577
C9 2.560 1.249 0.485
N10 3.761 1.829 0.758
O11 1.975 1.452 -0.564
H12 -3.155 -1.483 -2.829
H13 -4.274 -0.021 -1.936
H14 -2.702 0.190 -3.259
H15 -1.394 -1.659 1.526
H16 0.089 0.256 -0.379
H17 0.674 -0.910 2.440
H18 2.694 0.283 2.452
H19 4.165 2.428 0.063
H20 4.255 1.659 1.612

Forces:
C1 -291.6 116.1 159.4
O2 -41.3 10.3 -33.4
C3 -4.1 -14.0 17.3
O4 5.3 0.9 0.2
C5 -0.3 2.8 -1.5
C6 -2.2 -1.5 1.8
C7 2.1 -0.8 1.9
C8 -1.0 -1.3 1.7
C9 -2.5 0.1 -2.3
N10 2.7 0.4 1.6
O11 0.3 -0.5 1.4
H12 -27.2 7.5 17.8
H13 379.4 -138.1 -168.7
H14 -19.4 15.7 8.8
H15 -0.2 -0.2 -0.2
H16 0.7 0.8 -1.1
H17 0.0 1.2 -2.1
H18 -0.4 0.2 -0.9
H19 0.1 0.1 0.0
H20 -0.7 0.5 -1.5